Distorted molecules: computed positions (pm) and forces (nN, ±0.014); atoms in the order of the SMILES, hydrogens last

ClCc1cccc(CC2CCC2)c1

Energy above the relaxed shape: 1257 zJ

28
positions, forces
Cl -368.6 -226.6 -98.9 1.718 0.165 -0.772
C -226.7 -207.1 -220.3 -4.304 8.071 2.180
C -152.3 -64.9 -198.4 -3.639 -25.530 6.631
C -171.6 28.4 -266.5 -10.612 26.722 -17.982
C -104.3 161.0 -252.5 -3.549 -12.776 -0.107
C -4.7 147.1 -173.4 10.582 5.405 9.076
C 35.1 34.9 -94.4 -3.326 -3.146 -6.753
C 154.9 33.1 -14.5 1.974 -5.125 8.141
C 110.8 76.7 148.1 4.885 -0.820 -10.620
C 23.6 -9.0 210.1 -11.674 -9.715 9.012
C 98.7 25.5 352.2 -3.356 -1.441 -1.968
C 201.5 61.2 258.1 15.847 2.578 0.548
C -43.2 -82.1 -132.9 12.359 1.062 12.864
H -281.3 -198.4 -309.1 -0.668 -0.528 -2.306
H -169.5 -289.4 -210.4 3.192 -3.900 0.507
H -264.9 43.0 -337.8 2.782 -1.479 2.232
H -140.2 238.0 -298.3 -2.652 7.264 -4.307
H 61.6 237.1 -140.0 -1.971 -1.726 -1.645
H 245.7 93.5 -27.9 -0.993 -0.214 -1.506
H 189.0 -90.9 0.9 -1.153 5.814 -0.695
H 71.9 169.4 143.2 -1.974 5.404 -0.623
H -95.1 8.8 224.8 4.193 -0.239 -1.656
H 30.7 -127.2 200.7 0.432 3.947 -0.748
H 48.7 102.1 402.0 -1.121 2.926 0.509
H 110.9 -45.8 426.8 0.941 -2.765 1.283
H 281.6 -26.3 234.1 -3.311 2.460 1.104
H 291.1 155.7 281.7 -4.396 -3.737 -0.804
H -22.9 -174.6 -71.6 -0.205 1.324 -1.595

COC[SiH2]OCCC(=O)O

Energy above the relaxed shape: 1913 zJ

22
positions, forces
C -131.0 205.3 -123.7 -17.499 17.706 1.688
O -91.7 102.0 -160.0 16.092 -21.693 -9.051
C -147.3 -37.6 -149.2 19.485 3.115 20.303
Si -3.4 -164.3 -165.5 0.849 0.432 5.918
O 103.5 -148.4 -27.0 -1.172 1.202 -2.223
C 176.3 -20.5 8.6 12.373 -41.213 20.724
C 174.1 -21.6 165.3 0.159 -11.879 -5.663
C 40.9 -15.7 218.7 -6.514 4.589 4.706
O -52.5 51.5 177.8 1.331 -1.191 -2.662
O 25.0 -55.2 348.3 2.145 -2.297 1.050
H -180.1 203.0 -30.1 0.387 1.563 3.363
H -247.3 211.0 -186.7 1.564 1.461 1.505
H -101.5 306.1 -165.5 1.540 -2.144 1.249
H -174.3 -30.6 -37.5 -0.625 -1.692 -2.539
H -209.7 -29.0 -207.1 -19.763 0.617 -16.689
H 85.5 -142.9 -274.7 0.219 -0.054 -1.836
H -64.4 -302.0 -138.7 0.715 1.316 -0.904
H 126.0 33.4 -3.2 -35.194 40.485 -11.379
H 256.0 -25.2 -27.1 19.394 -0.207 -8.698
H 231.9 -115.1 200.0 -2.198 1.281 -0.814
H 234.8 41.8 203.1 5.571 8.423 4.134
H -60.6 -32.3 390.7 1.140 0.178 -2.185